**Conformers of CN(C)c1ccc2c(/N=C/c3ccccc3)cncc2c1, computed (isolated molecules, atoms numbered as in the SMILES, hydrogens last, ±0.1 kcal/mol)**

{"conformer": "1", "shape": "C1-N2-C4-C5 -47°; C7-C8-N9-C10 -136°; N9-C10-C11-C12 3°", "relative_energy_kcal_per_mol": 0.00}
{"conformer": "2", "shape": "C1-N2-C4-C5 34°; C7-C8-N9-C10 -136°; N9-C10-C11-C12 -178°", "relative_energy_kcal_per_mol": 0.10}
{"conformer": "3", "shape": "C1-N2-C4-C5 -27°; C7-C8-N9-C10 -135°; N9-C10-C11-C12 3°", "relative_energy_kcal_per_mol": 0.10}